Calculated acidities (isolated molecules, 298.15 K, ±0.5 kcal/mol)

COCC(=O)N(C)CC(=O)OC

ion formed: atom; deprotonation enthalpy (kcal/mol)
- COCC(=O)N(C)[CH-]C(=O)OC: C; 354.9
- CO[CH-]C(=O)N(C)CC(=O)OC: C; 371.9

CC(=O)OCOC(=O)C(O)C(F)(F)F

- CC(=O)OCOC(=O)[C-](O)C(F)(F)F: C; 349.0
- CC(=O)OCOC(=O)C([O-])C(F)(F)F: O; 350.8
- [CH2-]C(=O)OCOC(=O)C(O)C(F)(F)F: C; 354.7

CC(=O)COC(=O)CP(C)(C)=O

- CC(=O)COC(=O)[CH-]P(C)(C)=O: C; 341.4
- CC(=O)[CH-]OC(=O)CP(C)(C)=O: C; 348.9
- [CH2-]C(=O)COC(=O)CP(C)(C)=O: C; 350.0

CC(=O)COC(=O)OCOc1ccccc1

- [CH2-]C(=O)COC(=O)OCOc1ccccc1: C; 350.9
- CC(=O)[CH-]OC(=O)OCOc1ccccc1: C; 353.3

NCCOC1CCCCO1

- [NH-]CCOC1CCCCO1: N; 394.5

CC1CCN(C(N)=O)CC1

- CC1CCN(C([NH-])=O)CC1: N; 360.0

COC(N)(O)CP(C)C

- COC(N)([O-])CP(C)C: O; 357.5
- COC([NH-])(O)CP(C)C: N; 374.3

COC(=O)C(N)C(=O)NC[N+](=O)[O-]

- COC(=O)[C-](N)C(=O)NC[N+](=O)[O-]: C; 335.6
- COC(=O)C(N)C(=O)[N-]C[N+](=O)[O-]: N; 336.9
- COC(=O)C(N)C(=O)N[CH-][N+](=O)[O-]: C; 344.7

C#CCCBc1ccccc1

- [C-]#CCCBc1ccccc1: C; 366.8